# Electron affinities of radicals, computed (gas phase, 298.15 K, machine-learned potential, ±0.5 kcal/mol)

radical	anion	electron affinity (kcal/mol)
CC(=O)Oc1ccc([NH])s1	CC(=O)Oc1ccc([NH-])s1	38.8
[CH2]C(=O)Oc1ccc(N)s1	[CH2-]C(=O)Oc1ccc(N)s1	50.6